**Binding of pairs of molecules, computed (gas phase, best geometry found, against the relaxed molecules far apart, ±0.4 kJ/mol)**

pair	binding energy (kJ/mol)
C[Si](C)(C)CF with Clc1ccccc1	15
CCCO with CNC	34